Computed conformers (gas phase, atoms numbered as in the SMILES, hydrogens last, from a machine-learned potential, ±0.1 kcal/mol)

C#CC/C(=C\C=C)C(=O)C(C)(C)C:

| conformer | shape | ΔE (kcal/mol) |
| --- | --- | --- |
| 1 | C2-C3-C4-C5 107°; C4-C5-C6-C7 178°; C3-C4-C8-O9 -31°; C4-C8-C10-C11 -156° | 0.00 |
| 2 | C2-C3-C4-C5 -92°; C4-C5-C6-C7 -177°; C3-C4-C8-O9 46°; C4-C8-C10-C11 -58° | 0.85 |
| 3 | C2-C3-C4-C5 -106°; C4-C5-C6-C7 -179°; C3-C4-C8-O9 -143°; C4-C8-C10-C11 47° | 1.66 |
| 4 | C2-C3-C4-C5 -149°; C4-C5-C6-C7 -179°; C3-C4-C8-O9 -120°; C4-C8-C10-C11 -139° | 2.00 |

CC(=O)OOC(=O)CC(C)C:

| conformer | shape | ΔE (kcal/mol) |
| --- | --- | --- |
| 1 | C1-C2-O4-O5 -177°; C2-O4-O5-C6 80°; O4-O5-C6-O7 -2°; O5-C6-C8-C9 127°; C6-C8-C9-C10 -64° | 0.00 |
| 2 | C1-C2-O4-O5 -178°; C2-O4-O5-C6 78°; O4-O5-C6-O7 2°; O5-C6-C8-C9 -154°; C6-C8-C9-C10 -172° | 0.48 |
| 3 | C1-C2-O4-O5 177°; C2-O4-O5-C6 -78°; O4-O5-C6-O7 1°; O5-C6-C8-C9 -92°; C6-C8-C9-C10 -56° | 0.76 |
| 4 | C1-C2-O4-O5 -177°; C2-O4-O5-C6 80°; O4-O5-C6-O7 -2°; O5-C6-C8-C9 -68°; C6-C8-C9-C10 -57° | 1.25 |
| 5 | C1-C2-O4-O5 -177°; C2-O4-O5-C6 80°; O4-O5-C6-O7 -1°; O5-C6-C8-C9 -106°; C6-C8-C9-C10 58° | 1.52 |

COP(=O)(OC)[C@H]1CCCO1:

| conformer | shape | ΔE (kcal/mol) |
| --- | --- | --- |
| 1 | C1-O2-P3-O4 -34°; O2-P3-O5-C6 76°; O2-P3-C7-C8 -173° | 0.00 |
| 2 | C1-O2-P3-O4 43°; O2-P3-O5-C6 158°; O2-P3-C7-C8 45° | 1.50 |
| 3 | C1-O2-P3-O4 44°; O2-P3-O5-C6 149°; O2-P3-C7-C8 175° | 1.88 |
| 4 | C1-O2-P3-O4 53°; O2-P3-O5-C6 164°; O2-P3-C7-C8 -65° | 1.98 |
| 5 | C1-O2-P3-O4 -170°; O2-P3-O5-C6 -83°; O2-P3-C7-C8 -177° | 2.28 |

O=C1CC[C@H](Cc2ccccc2)C[C@H]1C1CC1:

| conformer | shape | ΔE (kcal/mol) |
| --- | --- | --- |
| 1 | C4-C5-C6-C7 174°; C5-C6-C7-C8 -73°; C13-C14-C15-C16 -89° | 0.00 |
| 2 | C4-C5-C6-C7 63°; C5-C6-C7-C8 -104°; C13-C14-C15-C16 -158° | 0.01 |
| 3 | C4-C5-C6-C7 -178°; C5-C6-C7-C8 -68°; C13-C14-C15-C16 -149° | 0.34 |
| 4 | C4-C5-C6-C7 177°; C5-C6-C7-C8 -75°; C13-C14-C15-C16 21° | 1.80 |
| 5 | C4-C5-C6-C7 62°; C5-C6-C7-C8 -106°; C13-C14-C15-C16 32° | 2.41 |

O=C1CC[C@H](Cc2ccccc2)C[C@@H]1C1CC1:

| conformer | shape | ΔE (kcal/mol) |
| --- | --- | --- |
| 1 | C4-C5-C6-C7 173°; C5-C6-C7-C8 104°; C13-C14-C15-C16 149° | 0.00 |
| 2 | C4-C5-C6-C7 176°; C5-C6-C7-C8 -73°; C13-C14-C15-C16 150° | 0.00 |
| 3 | C4-C5-C6-C7 63°; C5-C6-C7-C8 -105°; C13-C14-C15-C16 149° | 0.06 |
| 4 | C4-C5-C6-C7 -63°; C5-C6-C7-C8 -89°; C13-C14-C15-C16 148° | 0.78 |
| 5 | C4-C5-C6-C7 174°; C5-C6-C7-C8 105°; C13-C14-C15-C16 45° | 1.36 |

S=C(NS)Nc1ccc(Cl)cc1:

| conformer | shape | ΔE (kcal/mol) |
| --- | --- | --- |
| 1 | S1-C2-N3-S4 -179°; C2-N3-S4-H14 86°; S1-C2-N5-C6 -2°; C2-N5-C6-C7 17° | 0.00 |
| 2 | S1-C2-N3-S4 3°; C2-N3-S4-H14 -64°; S1-C2-N5-C6 -174°; C2-N5-C6-C7 -135° | 3.17 |
| 3 | S1-C2-N3-S4 140°; C2-N3-S4-H14 -69°; S1-C2-N5-C6 155°; C2-N5-C6-C7 -33° | 3.47 |